Isomers, calculated (gas phase, 298.15 K, from a machine-learned potential, ±1 kJ/mol)

C4H8N2O:

isomer: ΔH relative to the lowest isomer listed (kJ/mol)
C/N=N/CC(C)=O: 0.0
C/N=N\CC(C)=O: 34.2

C18H29N3O:

CCO[C@H]1CCc2cnncc2C[C@@]2(C(C)C)CCCN[C@H]12: 0.0
CCO[C@H]1CCc2cnncc2C[C@@]2(C(C)C)CCCN[C@@H]12: 14.2
CCO[C@H]1CCc2cnncc2C[C@]2(C(C)C)CCCN[C@H]12: 6.2
CCO[C@H]1CCc2cnncc2C[C@]2(C(C)C)CCCN[C@@H]12: 11.2